Conformers, computed (gas phase, atoms numbered as in the SMILES, hydrogens last, from a machine-learned potential, ±0.4 kJ/mol):

C=C[C@@]1(S(C)(=O)=O)[C@H](Sc2nsc(SC)n2)C[C@H]1C(C)(C)C:

conformer  shape                                                                                            relative energy (kJ/mol)
1          C1-C2-C3-S4 -123°; C2-C3-S4-C5 51°; C3-C8-S9-C10 119°; C8-S9-C10-N11 -1°; S12-C13-S14-C15 179°   0.0
2          C1-C2-C3-S4 44°; C2-C3-S4-C5 50°; C3-C8-S9-C10 94°; C8-S9-C10-N11 -3°; S12-C13-S14-C15 -179°     9.4
3          C1-C2-C3-S4 -125°; C2-C3-S4-C5 70°; C3-C8-S9-C10 179°; C8-S9-C10-N11 0°; S12-C13-S14-C15 180°    12.4
4          C1-C2-C3-S4 -101°; C2-C3-S4-C5 -57°; C3-C8-S9-C10 175°; C8-S9-C10-N11 -3°; S12-C13-S14-C15 180°  18.8

C=C[C@]1(S(C)(=O)=O)[C@@H](C(C)(C)C)C[C@H]1Sc1nsc(SC)n1:

conformer  shape                                                                                              relative energy (kJ/mol)
1          C1-C2-C3-S4 -120°; C2-C3-S4-C5 54°; C3-C8-C9-C10 68°; C13-C14-S15-C16 -134°; C14-S15-C16-N17 0°    0.0
2          C1-C2-C3-S4 91°; C2-C3-S4-C5 49°; C3-C8-C9-C10 -63°; C13-C14-S15-C16 -155°; C14-S15-C16-N17 -10°   8.7
3          C1-C2-C3-S4 46°; C2-C3-S4-C5 53°; C3-C8-C9-C10 -174°; C13-C14-S15-C16 -156°; C14-S15-C16-N17 174°  14.9
4          C1-C2-C3-S4 128°; C2-C3-S4-C5 -61°; C3-C8-C9-C10 -63°; C13-C14-S15-C16 -170°; C14-S15-C16-N17 3°   21.5